Enthalpies of isomers, computed (gas phase, 298.15 K)

**C12H13N5O4 (±1.3 kJ/mol)**

isomer	ΔH relative to the lowest isomer listed (kJ/mol)
C=C[C@H]1[C@@H](N(C(=O)OC)C(=O)c2cnccn2)N1C(N)=O	0.0
C=C[C@H]1[C@H](N(C(=O)OC)C(=O)c2cnccn2)N1C(N)=O	15.3

**C9H15N (±1.9 kJ/mol)**

isomer	ΔH relative to the lowest isomer listed (kJ/mol)
C#CC[C@H](CN)CCC=C	0.0
C#CCC[C@H](CN)CC=C	2.5
C#CC[C@H](CN)CC1CC1	22.6
C#CCC[C@H](CN)C1CC1	23.3

**C7H7N3O3 (±1 kJ/mol)**

isomer	ΔH relative to the lowest isomer listed (kJ/mol)
COC(=O)c1ccnc(/C=N\O)n1	0.0
COC(=O)c1ccnc(/C=N/O)n1	5.6

**C9H9N3OS (±3 kJ/mol)**

isomer	ΔH relative to the lowest isomer listed (kJ/mol)
CSNC(=O)Nc1ccc(C#N)cc1	0.0
O[C@H](Cc1nnsn1)c1ccccc1	101.6

**C8H11ClO (±0.8 kJ/mol)**

isomer	ΔH relative to the lowest isomer listed (kJ/mol)
O=C[C@H]1C=CCC[C@@H]1CCl	0.0
O=C[C@H]1C=CCC[C@H]1CCl	4.7

**C13H13F3O (±1.1 kJ/mol)**

isomer	ΔH relative to the lowest isomer listed (kJ/mol)
CC(=O)C/C=C(/C)c1ccc(C(F)(F)F)cc1	0.0
CC(=O)C/C=C(\C)c1ccc(C(F)(F)F)cc1	3.2

**C4H6ClNO2 (±0.8 kJ/mol)**

isomer	ΔH relative to the lowest isomer listed (kJ/mol)
N[C@H]1C[C@H](Cl)OC1=O	0.0
N[C@H]1C[C@@H](Cl)OC1=O	3.9

**C4H9F3O2Si (±1.9 kJ/mol)**

isomer	ΔH relative to the lowest isomer listed (kJ/mol)
OC[C@H](C[SiH3])OC(F)(F)F	0.0
CO[C@](O)([SiH3])CC(F)(F)F	42.3